Tautomers (calculated, isolated molecules, 298.15 K, machine-learned potential, ±4 kJ/mol):

{"tautomer_a": "CCC(=Cc1ccccc1NC(=O)c1ncno1)CC", "tautomer_b": "CCC(=Cc1ccccc1N=C(O)c1ncno1)CC", "delta_h_a_to_b_kj_per_mol": 60.2, "delta_g_a_to_b_kj_per_mol": 59.8}
{"tautomer_a": "CCC(=NO)c1cnnc2c1CCCCN2", "tautomer_b": "CCC(N=O)c1cnnc2c1CCCCN2", "delta_h_a_to_b_kj_per_mol": 79.1, "delta_g_a_to_b_kj_per_mol": 78.0}
{"tautomer_a": "CCC(=NO)c1cnnc2c1CCCCN2", "tautomer_b": "CCC(=NO)C1=C2CCCCN=C2NN=C1", "delta_h_a_to_b_kj_per_mol": 44.8, "delta_g_a_to_b_kj_per_mol": 43.0}
{"tautomer_a": "CCC(=NO)c1cnnc2c1CCCCN2", "tautomer_b": "CCC(N=O)=C1C=NNC2=C1CCCCN2", "delta_h_a_to_b_kj_per_mol": 104.1, "delta_g_a_to_b_kj_per_mol": 105.2}
{"tautomer_a": "CCC(=NO)c1cnnc2c1CCCCN2", "tautomer_b": "CCC(N=O)C1=C2CCCCN=C2NN=C1", "delta_h_a_to_b_kj_per_mol": 121.2, "delta_g_a_to_b_kj_per_mol": 117.9}
{"tautomer_a": "CCC(=O)N(CCO)c1c(F)[nH]c(Cl)c1OCC(=O)n1nccn1", "tautomer_b": "CC=C(O)N(CCO)c1c(F)[nH]c(Cl)c1OC=C(O)n1nccn1", "delta_h_a_to_b_kj_per_mol": 175.9, "delta_g_a_to_b_kj_per_mol": 175.2}
{"tautomer_a": "CCC(=O)N(CCO)c1c(F)[nH]c(Cl)c1OCC(=O)n1nccn1", "tautomer_b": "CC=C(O)N(CCO)c1c(F)[nH]c(Cl)c1OCC(=O)n1nccn1", "delta_h_a_to_b_kj_per_mol": 115.5, "delta_g_a_to_b_kj_per_mol": 116.0}
{"tautomer_a": "CCC(=O)N(CCO)c1c(F)[nH]c(Cl)c1OCC(=O)n1nccn1", "tautomer_b": "CCC(=O)N(CCO)c1c(F)[nH]c(Cl)c1OC=C(O)n1nccn1", "delta_h_a_to_b_kj_per_mol": 81.2, "delta_g_a_to_b_kj_per_mol": 76.0}
{"tautomer_a": "CCC(=O)N(c1nc(C(F)(F)F)n[nH]1)C(Cl)(C(=O)OC)C(F)(F)F", "tautomer_b": "CC=C(O)N(c1nc(C(F)(F)F)n[nH]1)C(Cl)(C(=O)OC)C(F)(F)F", "delta_h_a_to_b_kj_per_mol": 68.5, "delta_g_a_to_b_kj_per_mol": 67.9}
{"tautomer_a": "CCC(=O)N(c1nc(C(F)(F)F)n[nH]1)C(Cl)(C(=O)OC)C(F)(F)F", "tautomer_b": "CCC(=O)N(c1nnc(C(F)(F)F)[nH]1)C(Cl)(C(=O)OC)C(F)(F)F", "delta_h_a_to_b_kj_per_mol": 26.3, "delta_g_a_to_b_kj_per_mol": 26.0}
{"tautomer_a": "CCC(=O)N(c1nc(C(F)(F)F)n[nH]1)C(Cl)(C(=O)OC)C(F)(F)F", "tautomer_b": "CCC(=O)N(c1n[nH]c(C(F)(F)F)n1)C(Cl)(C(=O)OC)C(F)(F)F", "delta_h_a_to_b_kj_per_mol": 8.7, "delta_g_a_to_b_kj_per_mol": 8.0}
{"tautomer_a": "CCC(=O)N(c1nc(C(F)(F)F)n[nH]1)C(Cl)(C(=O)OC)C(F)(F)F", "tautomer_b": "CC=C(O)N(c1n[nH]c(C(F)(F)F)n1)C(Cl)(C(=O)OC)C(F)(F)F", "delta_h_a_to_b_kj_per_mol": 86.1, "delta_g_a_to_b_kj_per_mol": 86.4}